Geometry, calculated (gas phase, Å, at the energy minimum)

**C1CC[C@H]2COCC[C@H]2SC1, C9H16OS**

27
C1CC[C@H]2COCC[C@H]2SC1
C -0.02 2.21 1.28
C -1.18 2.03 0.28
C -0.94 1.05 -0.87
C -0.80 -0.42 -0.48
C -0.39 -1.22 -1.72
O -0.25 -2.60 -1.45
C 0.79 -2.82 -0.51
C 0.46 -2.17 0.82
C 0.19 -0.67 0.66
S 1.79 0.18 0.47
C 1.36 1.95 0.69
H -0.03 3.24 1.64
H -0.15 1.59 2.16
H -2.08 1.74 0.83
H -1.40 3.00 -0.17
H -0.04 1.35 -1.41
H -1.77 1.14 -1.57
H -1.77 -0.80 -0.15
H 0.56 -0.82 -2.11
H -1.15 -1.13 -2.49
H 0.89 -3.90 -0.40
H 1.74 -2.43 -0.91
H -0.44 -2.63 1.21
H 1.27 -2.33 1.53
H -0.25 -0.31 1.59
H 1.46 2.45 -0.27
H 2.13 2.34 1.35

Rotational constants (GHz): 1.661, 0.788, 0.632

**C1CC[C@H]2COCCCN[C@@H]2CC1, C11H21NO**

34
C1CC[C@H]2COCCCN[C@@H]2CC1
C -0.50 -0.25 3.18
C -0.23 -1.64 2.57
C -0.18 -1.67 1.05
C 0.60 -0.52 0.40
C 1.33 -0.99 -0.85
O 0.37 -1.29 -1.84
C 0.67 -0.77 -3.12
C 0.88 0.74 -3.16
C -0.08 1.54 -2.29
N 0.30 1.60 -0.87
C -0.34 0.64 0.04
C -0.84 1.41 1.26
C -1.49 0.61 2.39
H -0.86 -0.39 4.20
H 0.44 0.30 3.26
H 0.71 -2.01 2.98
H -1.01 -2.33 2.91
H -1.20 -1.67 0.64
H 0.25 -2.63 0.74
H 1.37 -0.16 1.09
H 2.01 -0.21 -1.18
H 1.92 -1.89 -0.63
H -0.20 -1.04 -3.74
H 1.54 -1.28 -3.55
H 1.90 1.01 -2.88
H 0.75 1.05 -4.20
H -1.10 1.15 -2.41
H -0.09 2.56 -2.66
H 0.10 2.53 -0.54
H -1.21 0.20 -0.46
H 0.00 1.97 1.68
H -1.56 2.15 0.90
H -1.95 1.32 3.07
H -2.30 -0.01 2.00

Rotational constants (GHz): 1.512, 0.553, 0.440